Conformers (calculated, isolated molecules, atoms numbered as in the SMILES, hydrogens last, from a machine-learned potential, ±0.004 eV)

**CCCOC(=O)/C=C/C(C)=O**

| conformer | shape | ΔE (eV) |
| --- | --- | --- |
| 1 | C1-C2-C3-O4 64°; C2-C3-O4-C5 -179°; C3-O4-C5-O6 0°; O4-C5-C7-C8 -180°; C7-C8-C9-C10 0° | 0.000 |
| 2 | C1-C2-C3-O4 177°; C2-C3-O4-C5 84°; C3-O4-C5-O6 1°; O4-C5-C7-C8 -179°; C7-C8-C9-C10 1° | 0.002 |
| 3 | C1-C2-C3-O4 180°; C2-C3-O4-C5 180°; C3-O4-C5-O6 0°; O4-C5-C7-C8 -180°; C7-C8-C9-C10 0° | 0.004 |
| 4 | C1-C2-C3-O4 -63°; C2-C3-O4-C5 179°; C3-O4-C5-O6 0°; O4-C5-C7-C8 0°; C7-C8-C9-C10 0° | 0.005 |
| 5 | C1-C2-C3-O4 -60°; C2-C3-O4-C5 -83°; C3-O4-C5-O6 -1°; O4-C5-C7-C8 179°; C7-C8-C9-C10 -1° | 0.005 |

**CCCOC(=O)/C=C\C(C)C**

| conformer | shape | ΔE (eV) |
| --- | --- | --- |
| 1 | C1-C2-C3-O4 -64°; C2-C3-O4-C5 178°; C3-O4-C5-O6 0°; O4-C5-C7-C8 173°; C7-C8-C9-C10 -129° | 0.000 |
| 2 | C1-C2-C3-O4 177°; C2-C3-O4-C5 83°; C3-O4-C5-O6 1°; O4-C5-C7-C8 172°; C7-C8-C9-C10 109° | 0.004 |
| 3 | C1-C2-C3-O4 180°; C2-C3-O4-C5 -180°; C3-O4-C5-O6 0°; O4-C5-C7-C8 172°; C7-C8-C9-C10 -130° | 0.005 |
| 4 | C1-C2-C3-O4 -59°; C2-C3-O4-C5 -83°; C3-O4-C5-O6 -1°; O4-C5-C7-C8 -173°; C7-C8-C9-C10 130° | 0.006 |